Electron affinities of radicals (computed, isolated molecules, 298.15 K, machine-learned potential, ±0.02 eV):

radical: anion | electron affinity (eV)
CC(=O)NC1C[N]C1: CC(=O)NC1C[N-]C1 | 1.029
[CH2]C(=O)NC1CNC1: [CH2-]C(=O)NC1CNC1 | 1.633
[CH2]C(=O)NC1CNCS1: [CH2-]C(=O)NC1CNCS1 | 1.844
CC(=O)[N]C1CNCS1: CC(=O)[N-]C1CNCS1 | 2.919